Tautomeric equilibria, calculated (isolated molecules, 298.15 K, ±0.4 kcal/mol)

tautomer A	tautomer B	ΔH (A to B) (kcal/mol)	ΔG (A to B) (kcal/mol)
NC(O)=NOC(F)(F)F	NC(=O)NOC(F)(F)F	-7.0	-7.3
N=C(O)NOC(F)(F)F	NC(=O)NOC(F)(F)F	-15.4	-15.9